## Geometry (computed, isolated molecules, Å, at the energy minimum)

### CO[C@@]1(Cl)OC[C@@H]2CNC[C@](C(N)=O)([N+](=O)[O-])[C@@]21N(C)C(=O)O, C11H17ClN4O7

Rotational constants (GHz): 0.337, 0.279, 0.258

40
CO[C@@]1(Cl)OC[C@@H]2CNC[C@](C(N)=O)([N+](=O)[O-])[C@@]21N(C)C(=O)O
C 2.3780 0.6773 2.9487
O 1.8522 0.3704 1.6569
C 0.5378 -0.0321 1.6363
Cl 0.3180 -1.5415 2.5825
O -0.2947 0.8685 2.2682
C -0.2744 2.0345 1.4459
C -0.1725 1.5364 -0.0048
C -1.4500 1.9018 -0.7358
N -2.6006 1.3079 -0.0591
C -2.4199 -0.0799 0.3749
C -1.2122 -0.7859 -0.2591
C -1.4927 -0.9704 -1.7953
N -0.6659 -1.7833 -2.4789
O -2.4472 -0.4208 -2.3071
N -1.2012 -2.2323 0.2511
O -0.2409 -2.9285 -0.0541
O -2.1602 -2.6219 0.8834
C 0.1316 -0.0137 0.0883
N 1.2733 -0.4412 -0.7251
C 2.2003 -1.4960 -0.2877
C 1.5685 -0.0003 -1.9786
O 2.5047 -0.4111 -2.6300
O 0.7230 0.9331 -2.4710
H 3.3541 1.1125 2.7653
H 1.7393 1.3863 3.4712
H 2.4784 -0.2293 3.5419
H -1.2049 2.5614 1.6312
H 0.5791 2.6583 1.7130
H 0.6720 2.0075 -0.4924
H -1.3874 1.6195 -1.7834
H -1.5516 2.9889 -0.6924
H -3.3684 1.3195 -0.7130
H -2.2932 -0.1251 1.4545
H -3.3115 -0.6453 0.1249
H -0.9119 -1.9770 -3.4331
H 0.0050 -2.3612 -2.0059
H 1.8669 -1.9223 0.6450
H 3.1960 -1.0782 -0.1696
H 2.2390 -2.2790 -1.0410
H 1.0436 1.0926 -3.3658

### O/C(=C/CCl)CF, C4H6ClFO

Rotational constants (GHz): 3.920, 1.076, 0.936

13
O/C(=C/CCl)CF
O -1.0100 -1.4675 -1.2520
C -0.3630 -0.5975 -0.4347
C -1.0372 0.3777 0.1804
C -0.3965 1.3890 1.0580
Cl 0.3818 2.7276 0.1211
C 1.1225 -0.7576 -0.4037
F 1.4257 -2.1188 -0.4026
H -0.4338 -2.2227 -1.4037
H -2.0976 0.4603 -0.0110
H 0.3940 0.9757 1.6759
H -1.1249 1.8703 1.6997
H 1.5718 -0.3054 0.4751
H 1.5671 -0.3310 -1.3025

### O/C(=C\CCl)CF, C4H6ClFO

Rotational constants (GHz): 4.801, 1.042, 0.925

13
O/C(=C\CCl)CF
O -0.5475 1.0148 -1.1462
C -0.4482 -0.0975 -0.3751
C 0.4983 -0.3168 0.5401
C 1.6255 0.6257 0.7694
Cl 1.0642 2.2781 1.2768
C -1.5630 -1.0389 -0.6953
F -1.4107 -2.2308 -0.0228
H -0.0598 1.7344 -0.7263
H 0.4423 -1.2206 1.1251
H 2.2830 0.2858 1.5601
H 2.2084 0.8041 -0.1305
H -1.5743 -1.2395 -1.7667
H -2.5181 -0.5989 -0.4086